Conformers, computed (gas phase, atoms numbered as in the SMILES, hydrogens last, ±0.1 kcal/mol)

**O=C(O)[C@@H](O)C(=O)OCCO**

{"conformer": "1", "shape": "O1-C2-O3-H12 -177°; O1-C2-C4-O5 173°; C2-C4-O5-H14 122°; C2-C4-C6-O7 -118°; C4-C6-O8-C9 180°; hydrogen bond O3-H···O5 1.91 Å; hydrogen bond O5-H···O7 1.98 Å", "delta_e_kcal_per_mol": 0.00}
{"conformer": "2", "shape": "O1-C2-O3-H12 -177°; O1-C2-C4-O5 173°; C2-C4-O5-H14 122°; C2-C4-C6-O7 -119°; C4-C6-O8-C9 -177°; hydrogen bond O3-H···O5 1.91 Å; hydrogen bond O5-H···O7 1.99 Å", "delta_e_kcal_per_mol": 0.02}
{"conformer": "3", "shape": "O1-C2-O3-H12 2°; O1-C2-C4-O5 -109°; C2-C4-O5-H14 108°; C2-C4-C6-O7 -112°; C4-C6-O8-C9 -168°; hydrogen bond O5-H···O7 2.06 Å; hydrogen bond O11-H···O1 2.01 Å", "delta_e_kcal_per_mol": 0.10}
{"conformer": "4", "shape": "O1-C2-O3-H12 -179°; O1-C2-C4-O5 179°; C2-C4-O5-H14 112°; C2-C4-C6-O7 -107°; C4-C6-O8-C9 -171°; hydrogen bond O3-H···O5 1.91 Å; hydrogen bond O5-H···O7 2.02 Å; hydrogen bond O11-H···O7 1.96 Å", "delta_e_kcal_per_mol": 1.04}
{"conformer": "5", "shape": "O1-C2-O3-H12 -2°; O1-C2-C4-O5 -49°; C2-C4-O5-H14 99°; C2-C4-C6-O7 -113°; C4-C6-O8-C9 -173°; hydrogen bond O5-H···O7 2.11 Å", "delta_e_kcal_per_mol": 2.87}

**CN(CB(O)O)C(C)(C)c1cc[nH]c1**

{"conformer": "1", "shape": "C1-N2-C3-B4 80°; N2-C3-B4-O5 19°; C3-B4-O5-H20 -3°; C3-B4-O6-H21 -177°; C1-N2-C7-C8 60°; hydrogen bond O5-H···N2 2.15 Å", "delta_e_kcal_per_mol": 0.00}
{"conformer": "2", "shape": "C1-N2-C3-B4 81°; N2-C3-B4-O5 18°; C3-B4-O5-H20 -1°; C3-B4-O6-H21 3°; C1-N2-C7-C8 -55°; hydrogen bond O5-H···N2 2.16 Å", "delta_e_kcal_per_mol": 0.69}
{"conformer": "3", "shape": "C1-N2-C3-B4 116°; N2-C3-B4-O5 178°; C3-B4-O5-H20 0°; C3-B4-O6-H21 1°; C1-N2-C7-C8 59°; hydrogen bond O6-H···N2 2.04 Å", "delta_e_kcal_per_mol": 3.55}
{"conformer": "4", "shape": "C1-N2-C3-B4 -73°; N2-C3-B4-O5 164°; C3-B4-O5-H20 -3°; C3-B4-O6-H21 -178°; C1-N2-C7-C8 49°", "delta_e_kcal_per_mol": 3.84}
{"conformer": "5", "shape": "C1-N2-C3-B4 -69°; N2-C3-B4-O5 53°; C3-B4-O5-H20 -177°; C3-B4-O6-H21 -172°; C1-N2-C7-C8 -57°", "delta_e_kcal_per_mol": 8.54}

**CO[C@@H]1COC(=O)[C@@H]1P(C)C**

{"conformer": "1", "shape": "C1-O2-C3-C4 -166°; C6-C8-P9-C10 58°", "delta_e_kcal_per_mol": 0.00}
{"conformer": "2", "shape": "C1-O2-C3-C4 -84°; C6-C8-P9-C10 -34°", "delta_e_kcal_per_mol": 0.75}
{"conformer": "3", "shape": "C1-O2-C3-C4 -68°; C6-C8-P9-C10 64°", "delta_e_kcal_per_mol": 1.68}
{"conformer": "4", "shape": "C1-O2-C3-C4 -156°; C6-C8-P9-C10 66°", "delta_e_kcal_per_mol": 1.75}
{"conformer": "5", "shape": "C1-O2-C3-C4 -71°; C6-C8-P9-C10 -44°", "delta_e_kcal_per_mol": 2.26}

**CO[C@@H]1COC(=O)[C@H]1P(C)C**

{"conformer": "1", "shape": "C1-O2-C3-C4 -170°; C6-C8-P9-C10 -62°", "delta_e_kcal_per_mol": 0.00}
{"conformer": "2", "shape": "C1-O2-C3-C4 -80°; C6-C8-P9-C10 -65°", "delta_e_kcal_per_mol": 0.31}
{"conformer": "3", "shape": "C1-O2-C3-C4 -79°; C6-C8-P9-C10 -167°", "delta_e_kcal_per_mol": 0.75}
{"conformer": "4", "shape": "C1-O2-C3-C4 58°; C6-C8-P9-C10 37°", "delta_e_kcal_per_mol": 1.33}

**NS(=O)(=O)[C@@H]1CC[C@@H](F)O[C@@H]1Cl**

{"conformer": "1", "shape": "H13-N1-S2-O3 113°; N1-S2-C5-C6 48°; S2 on C5 equatorial; F9 on C8 equatorial; Cl12 on C11 axial", "delta_e_kcal_per_mol": 0.00}
{"conformer": "2", "shape": "H13-N1-S2-O3 7°; N1-S2-C5-C6 161°; S2 on C5 equatorial; F9 on C8 equatorial; Cl12 on C11 axial", "delta_e_kcal_per_mol": 1.12}
{"conformer": "3", "shape": "H13-N1-S2-O3 -149°; N1-S2-C5-C6 50°", "delta_e_kcal_per_mol": 1.15}
{"conformer": "4", "shape": "H13-N1-S2-O3 5°; N1-S2-C5-C6 -72°", "delta_e_kcal_per_mol": 2.11}
{"conformer": "5", "shape": "H13-N1-S2-O3 133°; N1-S2-C5-C6 167°", "delta_e_kcal_per_mol": 2.57}

**NS(=O)(=O)[C@@H]1CC[C@@H](F)O[C@H]1Cl**

{"conformer": "1", "shape": "H13-N1-S2-O3 -11°; N1-S2-C5-C6 -172°; S2 on C5 axial; F9 on C8 axial; Cl12 on C11 axial", "delta_e_kcal_per_mol": 0.00}
{"conformer": "2", "shape": "H13-N1-S2-O3 3°; N1-S2-C5-C6 -67°; S2 on C5 axial; F9 on C8 axial; Cl12 on C11 axial", "delta_e_kcal_per_mol": 0.44}
{"conformer": "3", "shape": "H13-N1-S2-O3 -15°; N1-S2-C5-C6 65°; S2 on C5 axial; F9 on C8 axial; Cl12 on C11 axial", "delta_e_kcal_per_mol": 1.24}
{"conformer": "4", "shape": "H13-N1-S2-O3 -14°; N1-S2-C5-C6 -176°", "delta_e_kcal_per_mol": 2.31}
{"conformer": "5", "shape": "H13-N1-S2-O3 -133°; N1-S2-C5-C6 63°", "delta_e_kcal_per_mol": 2.48}